**Computed conformers (isolated molecules, atoms numbered as in the SMILES, hydrogens last, ±0.1 kcal/mol)**

NN[C@@H]1C[C@@]2(Br)SCSCC[C@H]2NC[C@H](S)[C@H]1C(F)F

conformer: shape, energy above the lowest (kcal/mol)
1: H21-N1-N2-C3 35°; N1-N2-C3-C4 -137°; C14-C15-S16-H38 175°; C15-C17-C18-F19 57°, 0.00
2: H21-N1-N2-C3 28°; N1-N2-C3-C4 -149°; C14-C15-S16-H38 -66°; C15-C17-C18-F19 -166°, 0.94
3: H21-N1-N2-C3 28°; N1-N2-C3-C4 -149°; C14-C15-S16-H38 69°; C15-C17-C18-F19 -166°, 1.44
4: H21-N1-N2-C3 152°; N1-N2-C3-C4 57°; C14-C15-S16-H38 48°; C15-C17-C18-F19 59°, 1.58
5: H21-N1-N2-C3 -138°; N1-N2-C3-C4 94°; C14-C15-S16-H38 55°; C15-C17-C18-F19 75°, 2.87

NN[C@@H]1C[C@@]2(N)[C@H](CC[C@@]2(Br)C(N)=O)N[C@@]1(Cl)B(O)O

1: H21-N1-N2-C3 -150°; N1-N2-C3-C4 178°; C4-C5-N6-H27 176°; C9-C10-C12-N13 167°; C10-C12-N13-H34 179°; N2 on C3 equatorial; N6 on C5 axial; C10 on C5 equatorial; C8 on C7 axial; Cl17 on C16 axial; B18 on C16 equatorial; hydrogen bond N13-H···N6 2.12 Å, 0.00
2: H21-N1-N2-C3 150°; N1-N2-C3-C4 -73°; C4-C5-N6-H27 171°; C9-C10-C12-N13 169°; C10-C12-N13-H34 -8°; N2 on C3 equatorial; N6 on C5 axial; C10 on C5 equatorial; C8 on C7 axial; Cl17 on C16 axial; B18 on C16 equatorial; hydrogen bond N13-H···N6 2.12 Å, 1.00

NN[C@@H]1C[C@@]2(N)[C@H](CC[C@]2(Br)C(N)=O)N[C@]1(Cl)B(O)O

1: H21-N1-N2-C3 -33°; N1-N2-C3-C4 -65°; C4-C5-N6-H27 68°; C9-C10-C12-N13 -178°; C10-C12-N13-H34 -29°, 0.00
2: H21-N1-N2-C3 33°; N1-N2-C3-C4 -79°; C4-C5-N6-H27 -73°; C9-C10-C12-N13 42°; C10-C12-N13-H34 22°; hydrogen bond N6-H···O14 2.13 Å, 2.73
3: H21-N1-N2-C3 96°; N1-N2-C3-C4 -75°; C4-C5-N6-H27 -63°; C9-C10-C12-N13 170°; C10-C12-N13-H34 -174°, 4.54

NN[C@@H]1C[C@]2(O)SCC[C@H]12

1: H11-N1-N2-C3 30°; N1-N2-C3-C4 -173°; C4-C5-O6-H17 -91°, 0.00
2: H11-N1-N2-C3 -159°; N1-N2-C3-C4 179°; C4-C5-O6-H17 -79°, 1.07
3: H11-N1-N2-C3 -85°; N1-N2-C3-C4 -64°; C4-C5-O6-H17 -77°, 1.43
4: H11-N1-N2-C3 -157°; N1-N2-C3-C4 -70°; C4-C5-O6-H17 -73°, 2.25

NN[C@@H]1C[C@@H]2[C@H](/C=N/O)NCO[C@H]2N1

1: H15-N1-N2-C3 -77°; N1-N2-C3-C4 -173°; C5-C6-C7-N8 -107°; C7-N8-O9-H24 -180°; hydrogen bond N10-H···N8 2.17 Å, 0.00
2: H15-N1-N2-C3 28°; N1-N2-C3-C4 -168°; C5-C6-C7-N8 -131°; C7-N8-O9-H24 -179°; C4 on C5 equatorial; C7 on C6 axial; N14 on C13 equatorial, 0.14
3: H15-N1-N2-C3 85°; N1-N2-C3-C4 -177°; C5-C6-C7-N8 -109°; C7-N8-O9-H24 179°; hydrogen bond N10-H···N8 2.17 Å, 0.21
4: H15-N1-N2-C3 85°; N1-N2-C3-C4 172°; C5-C6-C7-N8 122°; C7-N8-O9-H24 -180°, 1.00
5: H15-N1-N2-C3 -162°; N1-N2-C3-C4 -173°; C5-C6-C7-N8 -107°; C7-N8-O9-H24 180°; hydrogen bond N10-H···N8 2.17 Å, 1.54

NN[C@@H]1C[C@@H]2[C@H](/C=N\O)NCO[C@@H]2N1

1: H15-N1-N2-C3 -97°; N1-N2-C3-C4 172°; C5-C6-C7-N8 73°; C7-N8-O9-H24 178°; C4 on C5 axial; C7 on C6 equatorial; N14 on C13 equatorial, 0.00
2: H15-N1-N2-C3 144°; N1-N2-C3-C4 45°; C5-C6-C7-N8 73°; C7-N8-O9-H24 177°; C4 on C5 axial; C7 on C6 equatorial; N14 on C13 equatorial; hydrogen bond N1-H···O12 2.03 Å, 2.58
3: H15-N1-N2-C3 -174°; N1-N2-C3-C4 61°; C5-C6-C7-N8 73°; C7-N8-O9-H24 177°; C4 on C5 axial; C7 on C6 equatorial; N14 on C13 equatorial, 2.66
4: H15-N1-N2-C3 -70°; N1-N2-C3-C4 -59°; C5-C6-C7-N8 75°; C7-N8-O9-H24 178°; C4 on C5 axial; C7 on C6 equatorial; N14 on C13 equatorial, 3.60
5: H15-N1-N2-C3 -155°; N1-N2-C3-C4 -60°; C5-C6-C7-N8 72°; C7-N8-O9-H24 177°; C4 on C5 axial; C7 on C6 equatorial; N14 on C13 equatorial, 4.40